# Geometry, computed (gas phase, Å, at the energy minimum)

## CC(C)(C)[C@H]1CSC[C@@H]1Cl, C8H15ClS

Rotational constants (GHz): 1.151, 0.860, 0.561

25
C8H15ClS
H 2.601 -2.414 -1.338
H -0.798 2.584 -0.832
C 0.142 1.542 1.522
H -2.387 1.657 0.839
C -0.473 0.801 0.332
H 1.479 -0.283 -1.482
C 1.503 -0.744 -0.496
Cl 2.856 0.043 0.377
H -2.523 0.271 -0.235
H 1.195 1.760 1.376
C -1.974 0.674 0.615
H -1.598 -1.918 -0.087
C 0.135 -0.619 0.181
H 0.228 -1.056 1.180
H 0.782 1.858 -1.099
C 1.807 -2.224 -0.621
C -0.272 1.634 -0.933
H -0.384 2.487 1.666
H -0.663 1.134 -1.820
S 0.258 -2.964 -1.205
H -2.157 0.030 1.477
H -1.132 -1.032 -1.542
H 0.038 0.958 2.438
C -0.754 -1.547 -0.660
H 2.091 -2.632 0.347

## CC(=O)CCC(=O)c1ccc(Cl)cc1, C11H11ClO2

Rotational constants (GHz): 2.134, 0.224, 0.217

25
C11H11ClO2
H 1.104 3.827 -2.384
H 2.654 -2.744 1.754
C 0.759 1.936 -1.414
C 0.374 3.135 -1.991
H -2.300 0.714 -0.600
H -0.825 -3.105 1.239
H 0.578 -2.889 0.203
C -1.546 1.384 -0.988
H 1.803 1.667 -1.345
Cl -1.469 4.939 -2.783
O 1.460 -0.503 -0.279
C -0.195 1.050 -0.910
C -0.981 3.446 -2.061
H 2.261 -2.592 3.484
O 0.421 -0.999 2.783
H 1.571 -3.912 2.496
C -0.076 -2.380 0.909
C 0.276 -0.230 -0.305
H -2.991 2.848 -1.629
C 1.875 -2.865 2.507
H -1.426 -1.495 -0.532
C -1.947 2.583 -1.565
H -1.348 -0.650 1.007
C 0.721 -1.978 2.136
C -0.751 -1.185 0.268

## C#CCCC(=O)[C@H](O)CC(C)=O, C9H12O3

Rotational constants (GHz): 1.832, 0.440, 0.427

24
C9H12O3
O -1.110 -1.197 0.374
O 0.724 0.821 -1.903
C -1.611 1.026 -1.228
C -0.422 0.114 -1.486
H -0.669 -0.566 -2.305
H 0.909 1.456 -1.201
O -0.239 2.080 0.404
H -2.201 3.472 1.179
C 1.344 -2.184 1.156
C 3.884 -2.814 1.659
H -3.097 3.173 -0.337
H -1.808 1.633 -2.115
C 1.254 -1.150 0.040
H 1.788 -0.238 0.314
C -2.531 2.716 0.474
H 0.867 -1.795 2.055
H 4.898 -3.059 1.856
H 0.785 -3.078 0.876
H -2.508 0.442 -1.024
C 2.730 -2.540 1.445
H 1.735 -1.502 -0.874
C -1.355 1.959 -0.067
C -0.171 -0.782 -0.271
H -3.195 2.012 0.978

## F[C@H]1CNC[C@H](Oc2nnno2)C1, C6H9FN4O2

Rotational constants (GHz): 2.162, 0.399, 0.386

22
C6H9FN4O2
O -1.490 -0.013 0.941
H 2.811 0.688 0.681
H 1.418 0.517 -1.878
O -3.654 0.521 1.039
H 2.679 -1.750 0.842
N -4.102 0.778 -1.058
F 1.754 -1.985 -0.924
H -0.631 -0.762 -0.789
C -2.581 0.311 0.305
N 1.576 0.936 -0.971
H 0.493 1.680 0.641
C 2.519 0.131 -0.213
H -0.370 1.679 -0.902
C -0.314 -0.227 0.104
C 1.962 -1.211 0.222
N -4.660 0.835 0.055
C 0.311 1.109 -0.274
H 0.803 -0.558 1.891
C 0.633 -1.062 0.937
H 0.205 -2.042 1.143
H 3.413 -0.026 -0.813
N -2.774 0.451 -0.978

## c1ccc2cc(C3CC3)ccc2c1, C13H12

Rotational constants (GHz): 2.529, 0.456, 0.398

25
C13H12
H 0.119 3.312 -0.683
C -2.600 1.282 1.190
C -1.275 -0.786 0.844
H -3.356 0.710 1.713
H 2.745 -0.674 -1.363
H 2.565 -2.952 -2.319
C 0.846 -0.675 -0.333
C -1.756 3.375 0.337
H -0.047 -2.475 0.484
H 1.005 -3.219 -1.419
C -2.746 2.635 1.021
H -3.619 3.141 1.409
C -0.642 2.748 -0.159
H 2.191 -2.840 0.761
H -2.033 -1.357 1.363
C -0.464 1.352 0.005
C -0.161 -1.408 0.350
C 0.678 0.679 -0.493
H 1.434 1.257 -1.012
C 2.678 -2.509 -0.145
C 1.970 -2.736 -1.445
H 3.755 -2.569 -0.132
H -1.880 4.441 0.207
C 2.054 -1.344 -0.870
C -1.460 0.611 0.688

## CP(C)C[C@H](O)[C@H](O)[N+](=O)[O-], C5H12NO4P

Rotational constants (GHz): 1.613, 0.539, 0.487

23
C5H12NO4P
O 1.721 1.005 -2.604
H 1.209 0.934 1.486
O 1.697 3.119 -0.019
H -2.428 -0.986 -0.099
C 0.706 0.989 0.519
H 2.637 1.382 -0.450
C 1.639 1.803 -0.388
O -0.473 1.740 0.756
H -2.361 -0.027 1.398
H 1.382 -0.897 -0.227
P -0.428 -1.489 1.241
C 0.429 -0.411 0.003
H -2.821 -1.731 1.462
N 1.095 1.685 -1.812
C -0.406 -3.041 0.261
H -0.144 -0.371 -0.930
C -2.177 -1.007 0.963
H -0.932 1.831 -0.089
H -0.792 -2.893 -0.748
O 0.023 2.235 -2.037
H 0.830 3.342 0.347
H -1.017 -3.789 0.765
H 0.612 -3.426 0.201